# Bonds broken and formed, computed (isolated molecules, 298.15 K, bond dissociation enthalpies in kJ/mol, from a machine-learned potential, ±2 kJ/mol)

C=CCCC(=O)OO + S → C=CCCC(=O)S + OO; broken C-O in C=CCCC(=O)OO 346.2, S-H in S 380.5; formed C-S in C=CCCC(=O)S 311.2, O-H in OO 363.8; ΔH 726.7 - 675.0 = 51.7 kJ/mol

COC(=O)c1cccc(CCl)c1 + BrBr → ClCBr + COC(=O)c1cccc(Br)c1; broken C-C in COC(=O)c1cccc(CCl)c1 421.7, Br-Br in BrBr 192.5; formed C-Br in ClCBr 270.5, C-Br in COC(=O)c1cccc(Br)c1 342.6; ΔH 614.2 - 613.1 = 1.1 kJ/mol

CN(C)CC(C)(C)C=O + OO → CN(C)CC(C)(C)C(=O)O + O; broken C-H in CN(C)CC(C)(C)C=O 372.2, O-O in OO 209.5; formed C-O in CN(C)CC(C)(C)C(=O)O 458.4, H-O in O 496.4; ΔH 581.7 - 954.8 = -373.1 kJ/mol